Tautomers, computed (isolated molecules, 298.15 K, ±0.016 eV)

| tautomer A | tautomer B | ΔH (A to B) (eV) | ΔG (A to B) (eV) |
| --- | --- | --- | --- |
| C=C1C=NC(CN)=CN1 | Cc1cnc(CN)cn1 | -0.940 | -0.964 |
| O=c1ncc(Br)c[nH]1 | Oc1ncc(Br)cn1 | -0.184 | -0.169 |
| NC(O)=C1NCCO1 | NC(=O)C1NCCO1 | -1.102 | -1.088 |
| N=C(O)C1NCCO1 | NC(=O)C1NCCO1 | -0.543 | -0.554 |
| CC(O)=CC#CCCO | CC(=O)CC#CCCO | -0.170 | -0.180 |
| C=C(O)CC#CCCO | CC(=O)CC#CCCO | -0.551 | -0.579 |
| CCCC(=O)CC=O | CCC=C(O)CC=O | 0.386 | 0.413 |
| CCCC(O)=CC=O | CCC=C(O)CC=O | 0.567 | 0.533 |
| CCC=C(O)C=CO | CCC=C(O)CC=O | -0.126 | -0.142 |
| CCCC(=O)C=CO | CCC=C(O)CC=O | 0.587 | 0.544 |
| C=C(O)C1CCC1OC | COC1CCC1C(C)=O | -0.499 | -0.531 |
| COC1CCC1=C(C)O | COC1CCC1C(C)=O | -0.461 | -0.478 |
| C=Cc1nnc[nH]1 | C=Cc1nc[nH]n1 | -0.260 | -0.248 |
| CC=C1N=CN=N1 | C=Cc1nc[nH]n1 | -0.935 | -0.918 |
| C=Cc1ncn[nH]1 | C=Cc1nc[nH]n1 | -0.014 | -0.009 |
| C=CCC(O)=NCCO | C=CCC(=O)NCCO | -0.569 | -0.577 |
| C=CC=C(O)NCCO | C=CCC(=O)NCCO | -0.863 | -0.851 |